Vibrations, computed (isolated molecules, harmonic):

CCO[C@H]1CC[C@H](C)CCCO1, C10H20O2:

Frequencies (harmonic, cm-1): 54, 80, 97, 124, 154, 206, 228, 251, 258, 273, 301, 331, 343, 382, 404, 425, 497, 513, 541, 624, 762, 826, 836, 850, 871, 892, 909, 916, 954, 996, 1043, 1056, 1062, 1065, 1096, 1126, 1140, 1151, 1170, 1180, 1188, 1196, 1222, 1269, 1278, 1284, 1304, 1321, 1336, 1346, 1352, 1389, 1399, 1402, 1405, 1412, 1415, 1417, 1431, 1447, 1483, 1485, 1488, 1493, 1503, 1505, 1508, 1510, 1510, 1535, 2961, 2983, 2991, 3007, 3019, 3022, 3037, 3043, 3046, 3049, 3055, 3063, 3067, 3073, 3092, 3096, 3098, 3105, 3128, 3136
Zero-point energy: 184.3 kcal/mol
Entropy at 298.15 K (vibrations below 60 cm^-1 counted as 60): 462.8 J/(mol K)
Rotational constants (GHz): 1.881, 0.505, 0.431

ON[C@H]1C[C@H](/C=C/c2ccn(COc3cccc(S)c3)n2)CCN1, C17H22N4O2S:

Frequencies (harmonic, cm-1): 10, 13, 25, 40, 52, 59, 82, 100, 112, 126, 133, 168, 174, 186, 196, 215, 250, 256, 284, 300, 335, 338, 350, 369, 410, 418, 430, 447, 470, 497, 516, 529, 562, 585, 599, 628, 679, 693, 697, 700, 765, 773, 778, 788, 800, 823, 838, 865, 867, 870, 873, 896, 898, 914, 938, 944, 988, 989, 997, 1010, 1012, 1016, 1028, 1050, 1064, 1091, 1091, 1102, 1104, 1114, 1133, 1141, 1165, 1198, 1198, 1219, 1236, 1242, 1250, 1264, 1279, 1287, 1308, 1315, 1324, 1330, 1339, 1349, 1352, 1369, 1377, 1396, 1404, 1413, 1422, 1431, 1450, 1478, 1478, 1482, 1495, 1506, 1509, 1515, 1524, 1531, 1559, 1628, 1645, 1716, 2719, 2948, 2969, 3035, 3048, 3073, 3078, 3084, 3088, 3105, 3132, 3140, 3183, 3187, 3195, 3202, 3216, 3258, 3276, 3475, 3542, 3840
Zero-point energy: 237.8 kcal/mol
Entropy at 298.15 K (vibrations below 60 cm^-1 counted as 60): 667.1 J/(mol K)
Rotational constants (GHz): 0.436, 0.065, 0.061

ON[C@H]1C[C@H](/C=C\c2ccn(COc3cccc(S)c3)n2)CCN1, C17H22N4O2S:

Frequencies (harmonic, cm-1): 7, 12, 27, 37, 53, 73, 91, 100, 121, 128, 156, 159, 172, 185, 207, 222, 234, 244, 280, 305, 320, 333, 356, 382, 406, 414, 446, 477, 486, 500, 515, 554, 578, 583, 605, 643, 671, 693, 701, 706, 728, 763, 774, 797, 811, 820, 853, 866, 869, 874, 880, 900, 904, 932, 940, 954, 980, 988, 998, 1003, 1011, 1023, 1030, 1060, 1064, 1082, 1090, 1111, 1111, 1112, 1130, 1138, 1157, 1184, 1193, 1203, 1235, 1249, 1253, 1259, 1276, 1293, 1303, 1319, 1338, 1340, 1346, 1351, 1364, 1373, 1381, 1395, 1400, 1428, 1431, 1434, 1466, 1474, 1481, 1486, 1489, 1509, 1510, 1513, 1514, 1521, 1559, 1626, 1647, 1697, 2719, 2954, 2975, 3033, 3035, 3041, 3057, 3089, 3092, 3098, 3115, 3152, 3180, 3187, 3197, 3202, 3223, 3260, 3290, 3460, 3526, 3844
Zero-point energy: 238.0 kcal/mol
Entropy at 298.15 K (vibrations below 60 cm^-1 counted as 60): 661.9 J/(mol K)
Rotational constants (GHz): 0.704, 0.053, 0.051

ON[C@H]1C[C@@H](/C=C/c2ccn(COc3cccc(S)c3)n2)CCN1, C17H22N4O2S:

Frequencies (harmonic, cm-1): 9, 13, 23, 37, 46, 52, 95, 97, 100, 113, 130, 141, 164, 184, 201, 215, 223, 255, 263, 287, 307, 339, 352, 362, 406, 420, 425, 449, 473, 494, 509, 535, 541, 585, 590, 617, 637, 691, 697, 703, 755, 767, 775, 783, 823, 836, 852, 861, 871, 873, 875, 893, 912, 943, 950, 965, 982, 985, 992, 1008, 1013, 1016, 1020, 1060, 1085, 1087, 1094, 1100, 1111, 1117, 1134, 1140, 1172, 1173, 1198, 1200, 1232, 1238, 1251, 1269, 1276, 1291, 1300, 1315, 1322, 1330, 1349, 1355, 1357, 1371, 1377, 1380, 1394, 1408, 1411, 1436, 1447, 1472, 1474, 1491, 1492, 1501, 1503, 1516, 1521, 1525, 1561, 1628, 1645, 1717, 2720, 2994, 3009, 3014, 3020, 3033, 3068, 3077, 3082, 3095, 3125, 3146, 3162, 3185, 3194, 3201, 3218, 3257, 3275, 3478, 3515, 3836
Zero-point energy: 237.4 kcal/mol
Entropy at 298.15 K (vibrations below 60 cm^-1 counted as 60): 673.5 J/(mol K)
Rotational constants (GHz): 0.388, 0.064, 0.057